Reaction enthalpies from bond strengths (computed, isolated molecules, 298.15 K, bond dissociation enthalpies in kcal/mol, from a machine-learned potential, ±0.6 kcal/mol)

O=CCNS(=O)(=O)CC(F)(F)F + N (ammonia) → NCC=O + NS(=O)(=O)CC(F)(F)F: ΔH 3.6 kcal/mol
  broken: C-N in O=CCNS(=O)(=O)CC(F)(F)F 83.3, N-H in N (ammonia) 107.2
  formed: C-N in NCC=O 79.3, N-H in NS(=O)(=O)CC(F)(F)F 107.6